Computed geometry and vibrations (isolated molecules, Å, at the energy minimum):

NNc1nncnc1CBr, C4H6BrN5

Frequencies (harmonic, cm-1): 69, 85, 126, 162, 202, 226, 307, 317, 448, 495, 541, 589, 609, 663, 668, 804, 826, 899, 924, 942, 994, 1097, 1119, 1166, 1235, 1240, 1272, 1299, 1360, 1419, 1435, 1472, 1513, 1587, 1607, 1710, 3107, 3194, 3220, 3464, 3547, 3578
Zero-point energy: 73.7 kcal/mol
Entropy at 298.15 K (vibrations below 60 cm^-1 counted as 60): 409.5 J/(mol K)
Rotational constants (GHz): 1.486, 0.646, 0.482

16
NNc1nncnc1CBr C4H6BrN5
N 1.44 -1.44 0.25
C 0.19 -0.43 2.03
Br 0.76 1.32 2.68
H -1.09 1.96 -1.81
N -1.79 1.80 -1.09
C 0.50 -0.58 0.59
H 0.73 -1.17 2.61
H 2.42 -2.27 -1.38
N 0.05 -0.08 -1.71
H -1.06 1.52 0.76
C 1.65 -1.58 -1.08
H -2.51 1.26 -1.53
C -0.21 0.12 -0.42
N -1.21 1.00 -0.09
N 1.00 -0.96 -2.04
H -0.88 -0.47 2.23

C[P@@](CB(O)O)[C@@H]1N[C@@H]2CCCC[C@H]2CC[C@@H]1NN, C12H27BN3O2P

Frequencies (harmonic, cm-1): 27, 52, 69, 84, 108, 115, 127, 153, 163, 170, 220, 228, 239, 246, 253, 259, 280, 286, 300, 319, 346, 364, 374, 398, 427, 454, 468, 490, 501, 528, 550, 568, 578, 688, 702, 711, 736, 763, 767, 800, 815, 822, 856, 858, 869, 881, 902, 915, 939, 952, 967, 982, 986, 1006, 1020, 1026, 1049, 1064, 1076, 1078, 1088, 1112, 1116, 1136, 1143, 1145, 1156, 1164, 1193, 1211, 1223, 1234, 1244, 1256, 1276, 1294, 1304, 1311, 1314, 1323, 1337, 1347, 1362, 1369, 1374, 1381, 1384, 1389, 1397, 1400, 1402, 1417, 1422, 1468, 1471, 1474, 1483, 1486, 1492, 1493, 1496, 1498, 1504, 1510, 1661, 2970, 2990, 2992, 3006, 3011, 3012, 3016, 3018, 3020, 3021, 3024, 3034, 3049, 3057, 3064, 3068, 3075, 3081, 3104, 3110, 3135, 3312, 3479, 3490, 3500, 3576, 3907
Zero-point energy: 256.4 kcal/mol
Entropy at 298.15 K (vibrations below 60 cm^-1 counted as 60): 598.4 J/(mol K)
Rotational constants (GHz): 0.402, 0.280, 0.190

46
C[P@@](CB(O)O)[C@@H]1N[C@@H]2CCCC[C@H]2CC[C@@H]1NN C12H27BN3O2P
H -0.43 -0.95 2.39
H -2.12 1.31 1.27
C -1.12 -1.61 -1.73
H 3.20 1.36 1.83
P 2.05 1.98 -0.27
H -0.61 -3.66 -1.35
O 1.48 0.07 -2.90
H -2.84 -2.77 1.58
H -2.77 -4.33 -0.36
H -0.35 -1.49 -2.49
C -1.36 0.97 1.97
C 0.72 0.87 0.46
N -0.16 3.03 1.23
H -1.99 -1.03 -2.06
H -1.63 1.37 2.95
C -2.55 -3.27 -0.50
H 4.15 1.13 -1.01
C -0.02 1.61 1.58
H 0.86 0.20 -2.14
H -1.19 -3.20 1.18
C -2.07 -2.66 0.82
C -0.62 -1.03 -0.41
C 3.02 2.28 1.27
H -3.48 -2.79 -0.80
H 4.59 0.31 -3.17
H -1.88 -3.45 -2.55
C -1.51 -3.07 -1.59
H -2.14 -0.88 2.72
B 2.76 0.29 -2.52
H 0.24 -1.63 -0.08
H -0.85 0.99 -0.83
H 3.98 2.71 0.98
H 0.63 1.60 2.45
H 2.50 3.00 1.90
H 3.18 -0.19 -0.40
H -2.61 -0.66 0.28
H -0.55 3.54 2.02
C -1.38 -0.55 2.01
H 1.24 0.02 0.91
H -0.53 3.85 -0.53
N -0.99 3.19 0.07
C -1.72 -1.18 0.66
C 3.15 0.70 -1.03
O 3.71 0.13 -3.49
H -1.90 3.56 0.32
N -0.11 0.33 -0.62

C[P@@](CB(O)O)[C@@H]1N[C@H]2CCCC[C@H]2CC[C@@H]1NN, C12H27BN3O2P

Frequencies (harmonic, cm-1): 22, 43, 58, 87, 95, 105, 127, 142, 150, 178, 189, 199, 203, 230, 245, 267, 275, 291, 314, 324, 336, 358, 361, 397, 435, 449, 463, 494, 499, 538, 546, 566, 599, 622, 656, 711, 720, 740, 775, 792, 796, 810, 815, 825, 854, 878, 882, 903, 916, 931, 939, 964, 981, 997, 1024, 1028, 1047, 1051, 1055, 1058, 1080, 1101, 1111, 1119, 1131, 1141, 1148, 1150, 1178, 1186, 1208, 1230, 1242, 1261, 1278, 1290, 1300, 1317, 1321, 1322, 1335, 1348, 1356, 1361, 1363, 1368, 1372, 1380, 1384, 1399, 1400, 1401, 1421, 1438, 1470, 1474, 1491, 1491, 1496, 1498, 1503, 1508, 1520, 1522, 1680, 2900, 2995, 3010, 3018, 3020, 3021, 3021, 3022, 3030, 3036, 3042, 3052, 3060, 3072, 3073, 3076, 3081, 3092, 3108, 3124, 3135, 3414, 3512, 3513, 3562, 3842, 3851
Zero-point energy: 256.1 kcal/mol
Entropy at 298.15 K (vibrations below 60 cm^-1 counted as 60): 606.9 J/(mol K)
Rotational constants (GHz): 0.386, 0.310, 0.211

46
C[P@@](CB(O)O)[C@@H]1N[C@H]2CCCC[C@H]2CC[C@@H]1NN C12H27BN3O2P
H -2.45 -0.33 -1.78
H 0.33 -4.18 2.63
H 0.20 -0.13 -1.32
H -0.57 0.17 -3.59
H 1.71 -3.05 0.86
H 1.49 -0.44 2.35
H 3.22 -1.03 0.69
H -0.18 -2.61 3.20
H 3.42 1.09 -0.19
N 2.34 3.76 -0.39
H 2.25 -2.64 2.48
H 2.91 3.60 0.43
H -1.93 -3.10 1.71
H 2.33 1.37 1.15
H 0.27 1.73 -3.78
O -3.65 -0.20 0.63
H -0.14 -2.15 -0.52
N -0.53 0.57 0.49
H -0.79 -0.71 2.05
P -1.20 1.78 -1.84
H -1.77 -1.64 -0.11
B -3.14 0.88 -0.03
C 0.06 0.83 -0.81
H 1.82 1.55 -1.79
C 2.42 0.88 0.18
C -0.80 -1.90 0.31
H -3.99 0.06 1.49
H -0.30 1.32 1.12
C -0.24 -0.73 1.11
C 1.24 -1.02 1.45
H 0.47 3.37 -0.85
C 0.15 -3.15 2.31
C -2.65 0.71 -1.52
C -0.68 1.26 -3.52
C 1.41 1.55 -0.76
H -3.44 1.07 -2.19
C 2.26 -0.63 0.38
N 1.19 2.92 -0.30
H -2.87 2.81 0.05
C -0.95 -3.12 1.23
H 2.02 -1.12 -0.57
H -0.90 -4.04 0.64
C 1.42 -2.52 1.78
O -3.27 2.11 0.57
H 2.91 3.50 -1.20
H -1.42 1.59 -4.24

CC(=O)CO/C=C/C(F)(F)F, C6H7F3O2

Frequencies (harmonic, cm-1): 34, 49, 61, 122, 130, 177, 208, 277, 318, 402, 413, 449, 483, 520, 556, 589, 605, 716, 784, 827, 883, 918, 990, 997, 1025, 1106, 1142, 1174, 1237, 1276, 1287, 1301, 1359, 1371, 1389, 1401, 1468, 1480, 1488, 1719, 1782, 3050, 3064, 3121, 3124, 3171, 3222, 3229
Zero-point energy: 80.8 kcal/mol
Entropy at 298.15 K (vibrations below 60 cm^-1 counted as 60): 442.3 J/(mol K)
Rotational constants (GHz): 1.910, 0.565, 0.526

18
CC(=O)CO/C=C/C(F)(F)F C6H7F3O2
O 0.19 -0.70 2.64
H 0.42 1.81 2.61
H -1.10 -1.66 0.70
C -0.59 0.03 -1.20
F 1.87 -1.83 -2.59
C -0.22 1.49 1.79
H 0.86 -1.18 -0.19
H -0.82 0.59 -2.10
C -1.40 -0.63 0.90
H 0.23 1.77 0.84
F 1.18 0.11 -3.22
H -1.19 1.99 1.84
C -0.39 0.00 1.85
F 2.74 -0.06 -1.74
C 0.58 -0.61 -1.07
O -1.59 0.10 -0.31
H -2.37 -0.63 1.39
C 1.58 -0.59 -2.16

CC(=O)CO/C=C\C(F)(F)F, C6H7F3O2

Frequencies (harmonic, cm-1): 27, 33, 39, 74, 118, 161, 255, 278, 313, 339, 448, 476, 488, 514, 551, 600, 630, 726, 773, 786, 854, 875, 952, 1001, 1020, 1104, 1148, 1180, 1198, 1255, 1272, 1280, 1328, 1370, 1402, 1451, 1464, 1479, 1484, 1725, 1782, 3048, 3059, 3118, 3126, 3158, 3172, 3250
Zero-point energy: 80.3 kcal/mol
Entropy at 298.15 K (vibrations below 60 cm^-1 counted as 60): 446.4 J/(mol K)
Rotational constants (GHz): 2.564, 0.536, 0.502

18
CC(=O)CO/C=C\C(F)(F)F C6H7F3O2
H -1.34 0.41 -1.51
C -1.24 -1.37 0.22
C 0.46 2.50 0.60
C 1.32 -1.66 0.01
H 1.48 -0.80 -0.63
F -0.37 2.73 1.63
H 1.42 -1.31 1.04
C -0.05 -2.22 -0.21
F 1.42 1.68 1.04
H 2.06 -2.43 -0.21
O -0.27 -3.30 -0.70
O -0.91 -0.01 0.47
H -2.03 -1.45 -0.53
H -0.27 2.59 -1.48
C -0.25 1.97 -0.60
F 1.05 3.67 0.30
H -1.62 -1.77 1.16
C -0.85 0.78 -0.61

C=C(C)[C@@](O)(CC(=O)O)OC, C7H12O4

Frequencies (harmonic, cm-1): 41, 50, 90, 118, 146, 161, 172, 238, 270, 300, 362, 393, 398, 476, 519, 526, 542, 625, 635, 670, 700, 745, 799, 894, 915, 948, 950, 1016, 1052, 1071, 1084, 1111, 1184, 1192, 1197, 1223, 1264, 1310, 1317, 1411, 1416, 1437, 1464, 1473, 1480, 1488, 1495, 1503, 1526, 1705, 1792, 3028, 3041, 3080, 3103, 3104, 3133, 3151, 3155, 3159, 3258, 3682, 3757
Zero-point energy: 119.4 kcal/mol
Entropy at 298.15 K (vibrations below 60 cm^-1 counted as 60): 453.1 J/(mol K)
Rotational constants (GHz): 1.721, 0.758, 0.729

23
C=C(C)[C@@](O)(CC(=O)O)OC C7H12O4
O 1.24 -0.66 -1.06
H 1.14 2.29 0.12
H -0.40 1.63 1.83
H 0.81 -0.92 -1.88
H 1.41 1.79 -1.55
H -0.65 -2.13 0.10
O -2.88 -1.32 -1.64
O -0.88 -1.40 -2.63
O -0.31 1.03 -0.68
C -1.54 -1.29 -1.63
H 2.36 -0.40 2.51
C -0.11 0.64 2.18
C 0.65 2.07 -0.83
C 0.77 -0.05 1.19
H -1.04 0.09 2.35
H 0.40 0.73 3.14
H -3.14 -1.43 -2.56
H 0.11 2.94 -1.17
C 1.98 -0.51 1.50
H -1.76 -0.79 0.43
C 0.22 -0.20 -0.22
C -0.98 -1.14 -0.24
H 2.61 -0.99 0.77